Conformers of COc1ccc(-c2cccc(CB(O)O)c2)cc1 (calculated, gas phase, atoms numbered as in the SMILES, hydrogens last, machine-learned potential, ±0.4 kJ/mol)

conformer	shape	energy above the lowest (kJ/mol)
1	C1-O2-C3-C4 -179°; C5-C6-C7-C8 -38°; C10-C11-C12-B13 -89°; C11-C12-B13-O14 -180°; C12-B13-O14-H29 180°	0.00
2	C1-O2-C3-C4 -2°; C5-C6-C7-C8 -38°; C10-C11-C12-B13 -93°; C11-C12-B13-O14 -4°; C12-B13-O14-H29 1°	0.06
3	C1-O2-C3-C4 1°; C5-C6-C7-C8 142°; C10-C11-C12-B13 -85°; C11-C12-B13-O14 5°; C12-B13-O14-H29 0°	9.08
4	C1-O2-C3-C4 0°; C5-C6-C7-C8 -141°; C10-C11-C12-B13 -99°; C11-C12-B13-O14 172°; C12-B13-O14-H29 -1°	9.25
5	C1-O2-C3-C4 1°; C5-C6-C7-C8 -38°; C10-C11-C12-B13 -98°; C11-C12-B13-O14 -82°; C12-B13-O14-H29 176°	19.70